Bonds broken and formed, computed (gas phase, 298.15 K, bond dissociation enthalpies in kJ/mol, ±2 kJ/mol)

NC(CO)C(=O)NCF + Cl -> NC(Cl)(CO)C(=O)NCF + [H][H]
Broken: C-H in NC(CO)C(=O)NCF 352.6, Cl-H in Cl 431.1
Formed: C-Cl in NC(Cl)(CO)C(=O)NCF 280.1, H-H in [H][H] 435.4
ΔH = 783.7 - 715.5 = 68.2 kJ/mol

NC(Cc1ccccc1)C(=O)NCc1ccco1 + N -> NC(=O)C(N)Cc1ccccc1 + NCc1ccco1
Broken: C-N in NC(Cc1ccccc1)C(=O)NCc1ccco1 419.0, N-H in N 448.6
Formed: C-N in NC(=O)C(N)Cc1ccccc1 420.5, N-H in NCc1ccco1 425.3
ΔH = 867.6 - 845.8 = 21.8 kJ/mol

NC(Cl)C(=O)NCC1CC1 + OO -> NO + O=C(NCC1CC1)C(O)Cl
Broken: N-C in NC(Cl)C(=O)NCC1CC1 350.9, O-O in OO 209.5
Formed: N-O in NO 265.9, C-O in O=C(NCC1CC1)C(O)Cl 387.3
ΔH = 560.4 - 653.2 = -92.8 kJ/mol